Electron affinities of radicals (computed, gas phase, 298.15 K, ±1.9 kJ/mol)

radical,anion,electron affinity (kJ/mol)
COC1CC1[N]O,COC1CC1[N-]O,47.4
COC1CC1N[O],COC1CC1N[O-],62.1
C#CC1CCCCC1C[NH],C#CC1CCCCC1C[NH-],89.8
COC1(C)CSC[N]1,COC1(C)CSC[N-]1,178.0
C=COC([S])C=C,C=COC([S-])C=C,247.4
[C]#CC1CCCCC1CN,[C-]#CC1CCCCC1CN,301.3